**Calculated bond dissociation enthalpy by substituent (isolated molecules, 298.15 K, machine-learned potential, ±0.5 kcal/mol)**

substituent: molecule | product | bond dissociation enthalpy (kcal/mol)
ethynyl: C#CCC(N)CC | C#CCC(N)[CH]C + [H] | 99.5
phenyl: CCC(N)Cc1ccccc1 | C[CH]C(N)Cc1ccccc1 + [H] | 99.4
methylthio: CCC(N)CSC | C[CH]C(N)CSC + [H] | 99.6
isopropyl: CCC(N)CC(C)C | C[CH]C(N)CC(C)C + [H] | 98.9
nitro: CCC(N)C[N+](=O)[O-] | C[CH]C(N)C[N+](=O)[O-] + [H] | 99.4

methoxy: COCN(C=O)Cc1ccco1 | COCN([C]=O)Cc1ccco1 + [H] | 94.0
H: CN(C=O)Cc1ccco1 | CN([C]=O)Cc1ccco1 + [H] | 94.5
mercapto: O=CN(CS)Cc1ccco1 | O=[C]N(CS)Cc1ccco1 + [H] | 94.9
vinyl: C=CCN(C=O)Cc1ccco1 | C=CCN([C]=O)Cc1ccco1 + [H] | 94.1
hydroxy: O=CN(CO)Cc1ccco1 | O=[C]N(CO)Cc1ccco1 + [H] | 95.0

4-pyridyl: COCCC(O)c1ccncc1 | COCC[C](O)c1ccncc1 + [H] | 81.2
formyl: COCCC(O)C=O | COCC[C](O)C=O + [H] | 80.1
ethynyl: C#CC(O)CCOC | C#C[C](O)CCOC + [H] | 83.2
benzyl: COCCC(O)Cc1ccccc1 | COCC[C](O)Cc1ccccc1 + [H] | 93.2
hydroxymethyl: COCCC(O)CO | COCC[C](O)CO + [H] | 93.7